**Conformers (computed, gas phase, atoms numbered as in the SMILES, hydrogens last, ±0.4 kJ/mol)**

O=CC[C@H](S)C[C@H]1CO1:

conformer: shape | energy above the lowest (kJ/mol)
- 1: O1-C2-C3-C4 14°; C2-C3-C4-S5 -173°; C3-C4-S5-H14 174°; C3-C4-C6-C7 52°; C4-C6-C7-C8 -146° | 0.00
- 2: O1-C2-C3-C4 1°; C2-C3-C4-S5 68°; C3-C4-S5-H14 -68°; C3-C4-C6-C7 -49°; C4-C6-C7-C8 -129° | 3.25
- 3: O1-C2-C3-C4 3°; C2-C3-C4-S5 -165°; C3-C4-S5-H14 -165°; C3-C4-C6-C7 -165°; C4-C6-C7-C8 -148° | 3.48
- 4: O1-C2-C3-C4 -17°; C2-C3-C4-S5 -72°; C3-C4-S5-H14 -61°; C3-C4-C6-C7 61°; C4-C6-C7-C8 -144° | 6.03

O=CC[C@H](S)C[C@@H]1CO1:

- 1: O1-C2-C3-C4 -5°; C2-C3-C4-S5 -69°; C3-C4-S5-H14 66°; C3-C4-C6-C7 -64°; C4-C6-C7-C8 151° | 0.00
- 2: O1-C2-C3-C4 17°; C2-C3-C4-S5 -152°; C3-C4-S5-H14 -62°; C3-C4-C6-C7 -55°; C4-C6-C7-C8 147° | 1.81
- 3: O1-C2-C3-C4 0°; C2-C3-C4-S5 67°; C3-C4-S5-H14 -65°; C3-C4-C6-C7 -165°; C4-C6-C7-C8 139° | 2.77
- 4: O1-C2-C3-C4 -4°; C2-C3-C4-S5 -70°; C3-C4-S5-H14 69°; C3-C4-C6-C7 62°; C4-C6-C7-C8 -95° | 7.14
- 5: O1-C2-C3-C4 -122°; C2-C3-C4-S5 -168°; C3-C4-S5-H14 -58°; C3-C4-C6-C7 -169°; C4-C6-C7-C8 139° | 7.87

CP(C)CC(=O)O/N=C/c1ccc(F)cc1:

- 1: C1-P2-C4-C5 59°; P2-C4-C5-O6 -80°; C4-C5-O7-N8 -173°; C5-O7-N8-C9 -178°; N8-C9-C10-C11 -1° | 0.00
- 2: C1-P2-C4-C5 57°; P2-C4-C5-O6 -83°; C4-C5-O7-N8 2°; C5-O7-N8-C9 179°; N8-C9-C10-C11 177° | 2.53
- 3: C1-P2-C4-C5 174°; P2-C4-C5-O6 -88°; C4-C5-O7-N8 -177°; C5-O7-N8-C9 172°; N8-C9-C10-C11 -2° | 5.31

CC(=O)O[C@H]1CCC[C@H](C(F)(F)F)O1:

- 1: C1-C2-O4-C5 176°; C2-O4-C5-C6 158°; C8-C9-C10-F11 61°; O4 on C5 equatorial; C10 on C9 axial | 0.00
- 2: C1-C2-O4-C5 174°; C2-O4-C5-C6 155°; C8-C9-C10-F11 57° | 1.23
- 3: C1-C2-O4-C5 178°; C2-O4-C5-C6 87°; C8-C9-C10-F11 180°; O4 on C5 equatorial; C10 on C9 axial | 3.09
- 4: C1-C2-O4-C5 177°; C2-O4-C5-C6 82°; C8-C9-C10-F11 57° | 3.29
- 5: C1-C2-O4-C5 179°; C2-O4-C5-C6 81°; C8-C9-C10-F11 64° | 6.39

CC(=O)O[C@H]1CCC[C@@H](C(F)(F)F)O1:

- 1: C1-C2-O4-C5 176°; C2-O4-C5-C6 158°; C8-C9-C10-F11 59°; O4 on C5 equatorial; C10 on C9 equatorial | 0.00
- 2: C1-C2-O4-C5 178°; C2-O4-C5-C6 86°; C8-C9-C10-F11 -180°; O4 on C5 equatorial; C10 on C9 equatorial | 3.93
- 3: C1-C2-O4-C5 176°; C2-O4-C5-C6 85°; C8-C9-C10-F11 -63° | 14.62
- 4: C1-C2-O4-C5 -177°; C2-O4-C5-C6 -61°; C8-C9-C10-F11 60°; O4 on C5 equatorial; C10 on C9 equatorial | 16.08
- 5: C1-C2-O4-C5 175°; C2-O4-C5-C6 161°; C8-C9-C10-F11 -64° | 19.99

OB(O)c1ccc2c(c1)O[C@H](C#Cc1ccccc1)C2:

- 1: H21-O1-B2-O3 0°; O1-B2-O3-H22 0°; O1-B2-C4-C5 179° | 0.00
- 2: H21-O1-B2-O3 -175°; O1-B2-O3-H22 -175°; O1-B2-C4-C5 29° | 0.70
- 3: H21-O1-B2-O3 0°; O1-B2-O3-H22 0°; O1-B2-C4-C5 -180° | 0.74
- 4: H21-O1-B2-O3 -175°; O1-B2-O3-H22 -175°; O1-B2-C4-C5 -151° | 0.81
- 5: H21-O1-B2-O3 175°; O1-B2-O3-H22 175°; O1-B2-C4-C5 153° | 3.18